**Computed heats of reaction (isolated molecules, 298.15 K, from a machine-learned potential, ±0.02 eV)**

| reaction | type | heat of reaction (eV) | ΔG (eV) | log10 K |
| --- | --- | --- | --- | --- |
| CS(=O)(=O)OCCCl + N → NCCCl + CS(=O)(=O)O | exchange of methylsulfonyloxy for amino | -0.036 | -0.087 | 1.5 |
| CS(=O)(=O)OCCCl + C → CCCl + COS(C)(=O)=O | exchange of groups with methane | 0.146 | 0.040 | -0.7 |
| CS(=O)(=O)OCCCl + O → CS(=O)(=O)O + OCCCl | hydrolysis of the sulfonate or sulfate | 0.082 | 0.029 | -0.5 |
| CS(=O)(=O)OCCCl + C → CCOS(C)(=O)=O + CCl | exchange of groups with methane | 0.091 | 0.016 | -0.3 |
| CC(C)(C)C1CN=NN1 + C → CC(C)C + CC1CN=NN1 | exchange of groups with methane | 0.192 | 0.098 | -1.7 |
| CC(C)(C)C1CN=NN1 + ClCl → CC(C)(CCl)C1CN=NN1 + Cl | chlorination of a saturated carbon | -1.227 | -1.222 | 20.6 |
| CC(C)(C)C1CN=NN1 + ClCl → CC(C)(C)C1(Cl)CN=NN1 + Cl | chlorination of a saturated carbon | -1.414 | -1.389 | 23.5 |